**Bond dissociation enthalpy by substituent (calculated, gas phase, 298.15 K, from a machine-learned potential, ±0.02 eV)**

substituent     molecule                      product                               bond dissociation enthalpy (eV)
dimethylamino   CC(=O)c1ccc(N(C)C)cc1         CC(=O)c1c[c]c(N(C)C)cc1 + [H]         4.820
acetamido       CC(=O)Nc1ccc(C(C)=O)cc1       CC(=O)Nc1[c]cc(C(C)=O)cc1 + [H]       4.893
hydroxymethyl   CC(=O)c1ccc(CO)cc1            CC(=O)c1c[c]c(CO)cc1 + [H]            4.893
hydroxy         CC(=O)c1ccc(O)cc1             CC(=O)c1c[c]c(O)cc1 + [H]             4.910
ethynyl         C#Cc1ccc(C(C)=O)cc1           C#Cc1[c]cc(C(C)=O)cc1 + [H]           4.944
methylsulfonyl  CC(=O)c1ccc(S(C)(=O)=O)cc1    CC(=O)c1c[c]c(S(C)(=O)=O)cc1 + [H]    4.955
cyano           CC(=O)c1ccc(C#N)cc1           CC(=O)c1c[c]c(C#N)cc1 + [H]           4.967
nitro           CC(=O)c1ccc([N+](=O)[O-])cc1  CC(=O)c1c[c]c([N+](=O)[O-])cc1 + [H]  5.011